## Conformers (calculated, gas phase, atoms numbered as in the SMILES, hydrogens last, ±0.4 kJ/mol)

### CSC(C)(C)CC1CC1

| conformer | shape | energy above the lowest (kJ/mol) |
| --- | --- | --- |
| 1 | C1-S2-C3-C4 -174°; S2-C3-C6-C7 -58°; C3-C6-C7-C8 -92° | 0.0 |
| 2 | C1-S2-C3-C4 70°; S2-C3-C6-C7 68°; C3-C6-C7-C8 161° | 2.6 |
| 3 | C1-S2-C3-C4 -55°; S2-C3-C6-C7 179°; C3-C6-C7-C8 160° | 2.6 |
| 4 | C1-S2-C3-C4 -59°; S2-C3-C6-C7 175°; C3-C6-C7-C8 -91° | 3.0 |
| 5 | C1-S2-C3-C4 67°; S2-C3-C6-C7 180°; C3-C6-C7-C8 -90° | 3.0 |

### CSC(C)(C)CCO

| conformer | shape | energy above the lowest (kJ/mol) |
| --- | --- | --- |
| 1 | C1-S2-C3-C4 -74°; S2-C3-C6-C7 -72°; C3-C6-C7-O8 74°; C6-C7-O8-H22 -52° | 0.0 |
| 2 | C1-S2-C3-C4 -155°; S2-C3-C6-C7 -54°; C3-C6-C7-O8 81°; C6-C7-O8-H22 -37° | 2.1 |
| 3 | C1-S2-C3-C4 174°; S2-C3-C6-C7 55°; C3-C6-C7-O8 180°; C6-C7-O8-H22 178° | 2.2 |
| 4 | C1-S2-C3-C4 174°; S2-C3-C6-C7 56°; C3-C6-C7-O8 177°; C6-C7-O8-H22 66° | 4.2 |
| 5 | C1-S2-C3-C4 58°; S2-C3-C6-C7 -62°; C3-C6-C7-O8 -175°; C6-C7-O8-H22 -175° | 5.5 |

### CSC(C)(C)CCl

| conformer | shape | energy above the lowest (kJ/mol) |
| --- | --- | --- |
| 1 | C1-S2-C3-C4 50°; S2-C3-C6-Cl7 -179° | 0.0 |
| 2 | C1-S2-C3-C4 67°; S2-C3-C6-Cl7 -179° | 4.4 |
| 3 | C1-S2-C3-C4 -170°; S2-C3-C6-Cl7 -56° | 5.8 |
| 4 | C1-S2-C3-C4 -39°; S2-C3-C6-Cl7 -67° | 7.2 |

### CSC(C)(C)CN(C)C

| conformer | shape | energy above the lowest (kJ/mol) |
| --- | --- | --- |
| 1 | C1-S2-C3-C4 -171°; S2-C3-C6-N7 180°; C3-C6-N7-C8 107° | 0.0 |
| 2 | C1-S2-C3-C4 41°; S2-C3-C6-N7 63°; C3-C6-N7-C8 127° | 0.3 |
| 3 | C1-S2-C3-C4 68°; S2-C3-C6-N7 -177°; C3-C6-N7-C8 -127° | 1.5 |
| 4 | C1-S2-C3-C4 59°; S2-C3-C6-N7 -63°; C3-C6-N7-C8 98° | 2.2 |

### CSC(C)(C)CNC(C)=O

| conformer | shape | energy above the lowest (kJ/mol) |
| --- | --- | --- |
| 1 | C1-S2-C3-C4 -172°; S2-C3-C6-N7 58°; C3-C6-N7-C8 106°; C6-N7-C8-C9 -174° | 0.0 |
| 2 | C1-S2-C3-C4 -75°; S2-C3-C6-N7 -67°; C3-C6-N7-C8 -101°; C6-N7-C8-C9 174° | 3.3 |
| 3 | C1-S2-C3-C4 171°; S2-C3-C6-N7 180°; C3-C6-N7-C8 -99°; C6-N7-C8-C9 180° | 5.6 |
| 4 | C1-S2-C3-C4 -32°; S2-C3-C6-N7 -57°; C3-C6-N7-C8 -100°; C6-N7-C8-C9 178° | 6.5 |

### CSCC(C)(C)C(C)(C)C

| conformer | shape | energy above the lowest (kJ/mol) |
| --- | --- | --- |
| 1 | C1-S2-C3-C4 170°; S2-C3-C4-C5 -71°; C3-C4-C7-C8 166° | 0.0 |
| 2 | C1-S2-C3-C4 -94°; S2-C3-C4-C5 -64°; C3-C4-C7-C8 47° | 0.2 |
| 3 | C1-S2-C3-C4 -101°; S2-C3-C4-C5 60°; C3-C4-C7-C8 -48° | 1.7 |
| 4 | C1-S2-C3-C4 101°; S2-C3-C4-C5 -44°; C3-C4-C7-C8 -49° | 7.1 |
| 5 | C1-S2-C3-C4 -97°; S2-C3-C4-C5 174°; C3-C4-C7-C8 -157° | 7.4 |